A relaxed molecule, computed positions (Å). Atoms in the order of the SMILES, hydrogens last

CO[C@@H]1CC[C@@H]1[Si](C)(C)C:

Bonds of each atom but hydrogen, with their lengths:
C1: O2 1.42, H11 1.09, H12 1.10, H13 1.09
O2: C1 1.42, C3 1.41
C3: O2 1.41, C4 1.54, C6 1.54, H14 1.10
C4: C3 1.54, C5 1.55, H15 1.09, H16 1.10
C5: C4 1.55, C6 1.57, H17 1.09, H18 1.09
C6: C3 1.54, C5 1.57, Si7 1.88, H19 1.09
Si7: C6 1.88, C8 1.85, C9 1.88, C10 1.87
C8: Si7 1.85, H20 1.09, H21 1.09, H22 1.10
C9: Si7 1.88, H23 1.10, H24 1.09, H25 1.09
C10: Si7 1.87, H26 1.09, H27 1.09, H28 1.09

Angles: C1–O2–C3 111°, O2–C3–C4 119°, O2–C3–C6 115°, C4–C3–C6 90°, C3–C4–C5 88°, C4–C5–C6 89°, C3–C6–C5 87°, C3–C6–Si7 117°, C5–C6–Si7 115°, C6–Si7–C8 110°, C6–Si7–C9 106°, C6–Si7–C10 112°, C8–Si7–C9 110°, C8–Si7–C10 111°, C9–Si7–C10 108°

atom x y z
C1 -1.47 2.21 -1.90
O2 -1.21 1.10 -1.06
C3 -0.60 1.51 0.14
C4 0.86 2.00 0.10
C5 1.12 1.17 1.38
C6 -0.19 0.36 1.08
Si7 0.09 -1.33 0.30
C8 -1.53 -2.08 -0.20
C9 0.89 -2.39 1.63
C10 1.25 -1.24 -1.16
H11 -2.13 2.92 -1.41
H12 -0.54 2.72 -2.18
H13 -1.95 1.83 -2.80
H14 -1.25 2.23 0.65
H15 1.04 3.07 0.14
H16 1.37 1.57 -0.77
H17 1.03 1.77 2.28
H18 2.05 0.61 1.42
H19 -0.85 0.22 1.94
H20 -1.39 -3.09 -0.59
H21 -2.01 -1.48 -0.97
H22 -2.22 -2.15 0.65
H23 1.85 -1.97 1.95
H24 1.07 -3.40 1.27
H25 0.25 -2.46 2.51
H26 0.80 -0.67 -1.97
H27 1.47 -2.24 -1.53
H28 2.20 -0.77 -0.90